Conformers, computed (isolated molecules, atoms numbered as in the SMILES, hydrogens last, from a machine-learned potential, ±0.004 eV)

N#C[C@H]1[C@@H](C(F)F)CCCO[C@@H]1C(F)(F)F:

| conformer | shape | relative energy (eV) |
| --- | --- | --- |
| 1 | C3-C4-C5-F6 -53°; O11-C12-C13-F14 -58° | 0.000 |
| 2 | C3-C4-C5-F6 -56°; O11-C12-C13-F14 -66° | 0.001 |
| 3 | C3-C4-C5-F6 -166°; O11-C12-C13-F14 63° | 0.092 |
| 4 | C3-C4-C5-F6 -172°; O11-C12-C13-F14 -71° | 0.151 |
| 5 | C3-C4-C5-F6 180°; O11-C12-C13-F14 175° | 0.181 |

N#C[C@@H]1[C@@H](/C=N\c2cccnc2)CCC[C@H]1C(N)=O:

| conformer | shape | relative energy (eV) |
| --- | --- | --- |
| 1 | C3-C4-C5-N6 -119°; C5-N6-C7-C8 98°; C15-C16-C17-N18 -120°; C16-C17-N18-H34 -172°; C2 on C3 equatorial; C5 on C4 equatorial; C17 on C16 equatorial | 0.000 |
| 2 | C3-C4-C5-N6 -120°; C5-N6-C7-C8 95°; C15-C16-C17-N18 -117°; C16-C17-N18-H34 -173°; C2 on C3 equatorial; C5 on C4 equatorial; C17 on C16 equatorial | 0.001 |
| 3 | C3-C4-C5-N6 -132°; C5-N6-C7-C8 -112°; C15-C16-C17-N18 -124°; C16-C17-N18-H34 -17°; C2 on C3 equatorial; C5 on C4 equatorial; C17 on C16 equatorial | 0.026 |
| 4 | C3-C4-C5-N6 36°; C5-N6-C7-C8 82°; C15-C16-C17-N18 -141°; C16-C17-N18-H34 -168°; C2 on C3 equatorial; C5 on C4 equatorial; C17 on C16 equatorial | 0.161 |
| 5 | C3-C4-C5-N6 -74°; C5-N6-C7-C8 -77°; C15-C16-C17-N18 -167°; C16-C17-N18-H34 176°; C2 on C3 axial; C5 on C4 axial; C17 on C16 axial | 0.181 |

N#C[C@@H]1[C@@H](C(N)=O)CCC[C@@H]1/C=N\c1cccnc1:

| conformer | shape | relative energy (eV) |
| --- | --- | --- |
| 1 | C3-C4-C5-N6 169°; C4-C5-N6-H22 6°; C10-C11-C12-N13 111°; C12-N13-C14-C15 65°; C2 on C3 axial; C5 on C4 axial; C12 on C11 equatorial | 0.000 |
| 2 | C3-C4-C5-N6 -46°; C4-C5-N6-H22 -177°; C10-C11-C12-N13 155°; C12-N13-C14-C15 -87°; C2 on C3 axial; C5 on C4 axial; C12 on C11 equatorial | 0.009 |
| 3 | C3-C4-C5-N6 170°; C4-C5-N6-H22 173°; C10-C11-C12-N13 105°; C12-N13-C14-C15 99°; C2 on C3 axial; C5 on C4 axial; C12 on C11 equatorial | 0.013 |
| 4 | C3-C4-C5-N6 171°; C4-C5-N6-H22 174°; C10-C11-C12-N13 91°; C12-N13-C14-C15 -113°; C2 on C3 axial; C5 on C4 axial; C12 on C11 equatorial | 0.033 |

N#C[C@@H]1[C@H](/C=N/c2cccnc2)CCC[C@@H]1C(N)=O:

| conformer | shape | relative energy (eV) |
| --- | --- | --- |
| 1 | C3-C4-C5-N6 5°; C5-N6-C7-C8 134°; C15-C16-C17-N18 -54°; C16-C17-N18-H34 -18°; C2 on C3 axial; C5 on C4 equatorial; C17 on C16 equatorial | 0.000 |
| 2 | C3-C4-C5-N6 117°; C5-N6-C7-C8 137°; C15-C16-C17-N18 -3°; C16-C17-N18-H34 -14°; C2 on C3 axial; C5 on C4 equatorial; C17 on C16 equatorial | 0.036 |
| 3 | C3-C4-C5-N6 -131°; C5-N6-C7-C8 -48°; C15-C16-C17-N18 -2°; C16-C17-N18-H34 -13°; C2 on C3 axial; C5 on C4 equatorial; C17 on C16 equatorial | 0.038 |
| 4 | C3-C4-C5-N6 111°; C5-N6-C7-C8 -138°; C15-C16-C17-N18 -34°; C16-C17-N18-H34 -170°; C2 on C3 axial; C5 on C4 equatorial; C17 on C16 equatorial | 0.046 |
| 5 | C3-C4-C5-N6 12°; C5-N6-C7-C8 86°; C15-C16-C17-N18 161°; C16-C17-N18-H34 25°; C2 on C3 equatorial; C5 on C4 axial; C17 on C16 axial | 0.111 |